## Electron affinities of radicals, calculated (isolated molecules, 298.15 K, machine-learned potential, ±0.03 eV)

radical: anion; electron affinity (eV)
- COC(=O)c1cccc(C(=O)[N]CC=O)c1: COC(=O)c1cccc(C(=O)[N-]CC=O)c1; 3.461
- COC(=O)c1cccc(C(=O)N[CH]C=O)c1: COC(=O)c1cccc(C(=O)N[CH-]C=O)c1; 2.127
- C=C(C[O])COC=C[SiH3]: C=C(C[O-])COC=C[SiH3]; 2.435